Computed geometry of C=C(C(=O)[C@@H]1CC[C@@H](C)C1)n1cc(N)nc1[C@H](OCC#N)C(N)=O, C16H21N5O3 (isolated molecules, Å, at the energy minimum)

45
C=C(C(=O)[C@@H]1CC[C@@H](C)C1)n1cc(N)nc1[C@H](OCC#N)C(N)=O C16H21N5O3
N 4.4665 2.8334 -2.1423
H -2.0143 1.8506 -2.0424
C 2.0602 -0.9285 1.0897
O 1.2735 -1.5228 1.8020
C 1.0478 -3.3321 -1.7436
C -0.9522 1.7512 -2.1977
C 2.0054 2.5192 -1.8734
H -3.9499 -0.2159 2.4206
C -2.3422 1.2036 2.0564
C 1.8533 -0.8466 -0.4390
C -0.5634 1.3082 0.2483
H 2.5754 -1.5384 -0.8891
H 4.4258 3.8256 -1.9772
H -4.1293 -2.3005 1.0999
N 1.6727 -3.9043 -2.5301
O 0.2899 1.3037 1.1094
C 0.2759 -2.5876 -0.7313
H -2.9209 -3.0183 2.1668
H -2.5291 -0.5105 3.4196
N 1.2691 1.4392 -1.3895
H -3.5878 -0.1889 -0.1694
C -2.3417 -1.1133 1.3211
H -1.9884 -0.6032 -0.7946
C -2.5245 -0.2403 0.0818
H -0.7845 -2.7101 -0.9378
N 3.4085 0.8922 -1.2201
C -2.0429 1.1558 0.5421
C -0.1333 1.4680 -1.1834
O 0.5376 -1.2025 -0.7974
H -3.0701 1.9791 2.2866
H -2.5701 1.9429 0.0024
C -3.0577 -2.4493 1.2475
C -2.8564 -0.1964 2.4297
C 2.1669 0.4991 -1.0126
H 0.4937 -2.9840 0.2597
H -0.5642 1.8864 -3.1967
H 3.7537 0.1956 0.8866
H -1.2695 -1.2739 1.4750
H -1.4254 1.4337 2.5943
H -2.6921 -3.0620 0.4223
H 3.3947 -0.3675 2.4987
C 3.3160 2.1539 -1.7475
N 3.2148 -0.3822 1.5118
H 5.2875 2.4336 -1.7166
H 1.5210 3.4041 -2.2408

Rotational constants (GHz): 0.334, 0.204, 0.169